**Reaction enthalpies from bond strengths (computed, isolated molecules, 298.15 K, bond dissociation enthalpies in kcal/mol, from a machine-learned potential, ±0.4 kcal/mol)**

C#CCC(C)F + hydrogen sulfide (S) -> CC(F)S + propyne (C#CC); broken C-C in C#CCC(C)F 80.2, S-H in hydrogen sulfide (S) 90.9; formed C-S in CC(F)S 74.9, C-H in propyne (C#CC) 91.5; ΔH 171.1 - 166.4 = 4.7 kcal/mol